# Bond dissociation enthalpies, computed (gas phase, 298.15 K, machine-learned potential, ±2 kJ/mol)

## OCC(Cl)Br

bond: radicals formed; bond dissociation enthalpy (kJ/mol)
C-O: [OH] + [CH2]C(Cl)Br; 395
C-C: [CH2]O + Cl[CH]Br; 361
C-Cl: OC[CH]Br + [Cl]; 342
C-Br: OC[CH]Cl + [Br]; 279
O-H: [O]CC(Cl)Br + [H]; 450
C-H: O[CH]C(Cl)Br + [H]; 398
C-H: OC[C](Cl)Br + [H]; 408

## CS(=O)(=O)c1cccnc1Cl

C-S: [CH3] + O=[S](=O)c1cccnc1Cl; 306
C-S: C[S](=O)=O + Clc1[c]cccn1; 335
C-Cl: CS(=O)(=O)c1[c]nccc1 + [Cl]; 380
C-H: [CH2]S(=O)(=O)c1cccnc1Cl + [H]; 437
C-H: CS(=O)(=O)c1[c]ccnc1Cl + [H]; 481
C-H: CS(=O)(=O)c1c[c]cnc1Cl + [H]; 480
C-H: CS(=O)(=O)c1cc[c]nc1Cl + [H]; 455

## C=CC(OC=CCC(=O)O)c1cccs1

C-C: [CH]=C + O=C(O)CC=CO[CH]c1cccs1; 360
C-O: C=C[CH]c1cccs1 + [O]C=CCC(=O)O; 169
C-O: C=CC([O])c1cccs1 + [CH]=CCC(=O)O; 428
C-C: [CH]=COC(C=C)c1cccs1 + [CH2]C(=O)O; 409
C-C: [CH2]C=COC(C=C)c1cccs1 + O=[C]O; 322
C-O: C=CC(OC=CC[C]=O)c1cccs1 + [OH]; 457
C-C: C=C[CH]OC=CCC(=O)O + [c]1cccs1; 380
C-H: [CH]=CC(OC=CCC(=O)O)c1cccs1 + [H]; 469
C-H: C=[C]C(OC=CCC(=O)O)c1cccs1 + [H]; 461
C-H: C=C[C](OC=CCC(=O)O)c1cccs1 + [H]; 328
C-H: C=CC(O[C]=CCC(=O)O)c1cccs1 + [H]; 448
C-H: C=CC(OC=[C]CC(=O)O)c1cccs1 + [H]; 464
C-H: C=CC(OC=C[CH]C(=O)O)c1cccs1 + [H]; 331
O-H: C=CC(OC=CCC([O])=O)c1cccs1 + [H]; 456
C-H: C=CC(OC=CCC(=O)O)c1[c]ccs1 + [H]; 484
C-H: C=CC(OC=CCC(=O)O)c1c[c]cs1 + [H]; 484
C-H: C=CC(OC=CCC(=O)O)c1cc[c]s1 + [H]; 491

## COC(O)(CF)CCC#N

C-O: [CH3] + N#CCCC([O])(O)CF; 361
C-O: C[O] + N#CCC[C](O)CF; 373
C-O: CO[C](CF)CCC#N + [OH]; 413
C-C: CO[C](O)CCC#N + [CH2]F; 374
C-F: [CH2]C(O)(CCC#N)OC + [F]; 473
C-C: CO[C](O)CF + [CH2]CC#N; 374
C-C: [CH2]C(O)(CF)OC + [CH2]C#N; 356
C-C: [CH2]CC(O)(CF)OC + [C]#N; 507
C-H: [CH2]OC(O)(CF)CCC#N + [H]; 408
O-H: COC([O])(CF)CCC#N + [H]; 460
C-H: COC(O)([CH]F)CCC#N + [H]; 422
C-H: COC(O)([CH]CC#N)CF + [H]; 428
C-H: COC(O)(CF)C[CH]C#N + [H]; 394

## CS(=O)(=O)N1CCCCC1=O

C-S: [CH3] + O=C1CCCCN1[S](=O)=O; 317
N-S: C[S](=O)=O + O=C1CCCC[N]1; 313
C-H: [CH2]S(=O)(=O)N1CCCCC1=O + [H]; 436
C-H: CS(=O)(=O)N1[CH]CCCC1=O + [H]; 394
C-H: CS(=O)(=O)N1C[CH]CCC1=O + [H]; 414
C-H: CS(=O)(=O)N1CC[CH]CC1=O + [H]; 410
C-H: CS(=O)(=O)N1CCC[CH]C1=O + [H]; 387

## Cc1cccc(C(N)=O)c1C(F)(F)F

C-C: [CH3] + NC(=O)c1ccc[c]c1C(F)(F)F; 425
C-C: Cc1ccc[c]c1C(F)(F)F + N[C]=O; 397
C-N: Cc1cccc([C]=O)c1C(F)(F)F + [NH2]; 408
C-C: Cc1[c]c(C(N)=O)ccc1 + F[C](F)F; 424
C-F: Cc1cccc(C(N)=O)c1[C](F)F + [F]; 498
C-H: [CH2]c1cccc(C(N)=O)c1C(F)(F)F + [H]; 380
C-H: Cc1[c]ccc(C(N)=O)c1C(F)(F)F + [H]; 473
C-H: Cc1c[c]cc(C(N)=O)c1C(F)(F)F + [H]; 473
C-H: Cc1cc[c]c(C(N)=O)c1C(F)(F)F + [H]; 476
N-H: Cc1cccc(C([NH])=O)c1C(F)(F)F + [H]; 469